Reaction energies (calculated, gas phase, 298.15 K, machine-learned potential, ±2 kJ/mol):

reaction	heat of reaction (kJ/mol)	Gibbs energy of reaction (kJ/mol)	log10 K
C[Si](C)(C)C1CN1F + ClCl → C[Si](C)(CCl)C1CN1F + Cl	-106.3	-103.6	18.2
O=[N+]([O-])CO[N+](=O)[O-] + O → O=[N+]([O-])CO + O[N+](=O)[O-]	-2.9	-9.3	1.6
NC(=O)NCF + O → N + O=C(O)NCF	-2.2	-2.5	0.4